**Electron affinities of radicals, computed (gas phase, 298.15 K, machine-learned potential, ±0.5 kcal/mol)**

radical: anion, electron affinity (kcal/mol)
COC1=N[N]C(B(O)OCO)=N1: COc1n[n-]c(B(O)OCO)n1, 81.0
COc1n[nH]c(B([O])OCO)n1: COc1n[nH]c(B([O-])OCO)n1, 91.2
COC1=NC(OC)=N[N]1: COc1n[n-]c(OC)n1, 61.5
COC1=N[N]C=C1C#N: COc1n[n-]cc1C#N, 79.8
COC1=N[N]C=C1O: COc1n[n-]cc1O, 51.9
COc1n[nH]cc1[O]: COc1n[nH]cc1[O-], 38.3
COc1nc(C([O])(C(F)(F)F)C(F)(F)F)c(F)c(C(N)=O)c1S: COc1nc(C([O-])(C(F)(F)F)C(F)(F)F)c(F)c(C(N)=O)c1S, 87.0
COc1nc(C(O)(C(F)(F)F)C(F)(F)F)c(F)c(C(N)=O)c1[S]: COc1nc(C(O)(C(F)(F)F)C(F)(F)F)c(F)c(C(N)=O)c1[S-], 80.9
COc1nc(C=N[O])nc(S(N)(=O)=O)c1COC1CCCC1: COc1nc(C=N[O-])nc(S(N)(=O)=O)c1COC1CCCC1, 62.4
COc1nc(C=NO)nc(S([NH])(=O)=O)c1COC1CCCC1: COc1nc(C=NO)nc(S([NH-])(=O)=O)c1COC1CCCC1, 87.0